Conformers (calculated, isolated molecules, atoms numbered as in the SMILES, hydrogens last, machine-learned potential, ±0.4 kJ/mol):

C=CO[C@H](/C=C\P(C)C)C(C)=O:

| conformer | shape | relative energy (kJ/mol) |
| --- | --- | --- |
| 1 | C1-C2-O3-C4 -2°; C2-O3-C4-C5 -168°; O3-C4-C5-C6 147°; C5-C6-P7-C8 104°; O3-C4-C10-C11 30° | 0.00 |
| 2 | C1-C2-O3-C4 -1°; C2-O3-C4-C5 -76°; O3-C4-C5-C6 144°; C5-C6-P7-C8 104°; O3-C4-C10-C11 18° | 1.38 |
| 3 | C1-C2-O3-C4 -1°; C2-O3-C4-C5 -171°; O3-C4-C5-C6 -19°; C5-C6-P7-C8 -174°; O3-C4-C10-C11 32° | 8.06 |
| 4 | C1-C2-O3-C4 1°; C2-O3-C4-C5 -169°; O3-C4-C5-C6 127°; C5-C6-P7-C8 -84°; O3-C4-C10-C11 -158° | 13.47 |

C=CO[C@H](/C=C/P(C)C)[C@H]1CO1:

| conformer | shape | relative energy (kJ/mol) |
| --- | --- | --- |
| 1 | C1-C2-O3-C4 7°; C2-O3-C4-C5 -82°; O3-C4-C5-C6 -2°; C5-C6-P7-C8 -130°; O3-C4-C10-C11 97° | 0.00 |
| 2 | C1-C2-O3-C4 2°; C2-O3-C4-C5 -74°; O3-C4-C5-C6 156°; C5-C6-P7-C8 133°; O3-C4-C10-C11 108° | 0.65 |
| 3 | C1-C2-O3-C4 -7°; C2-O3-C4-C5 -159°; O3-C4-C5-C6 -3°; C5-C6-P7-C8 -131°; O3-C4-C10-C11 -167° | 1.24 |
| 4 | C1-C2-O3-C4 -6°; C2-O3-C4-C5 -161°; O3-C4-C5-C6 129°; C5-C6-P7-C8 132°; O3-C4-C10-C11 -170° | 3.31 |
| 5 | C1-C2-O3-C4 7°; C2-O3-C4-C5 -81°; O3-C4-C5-C6 -8°; C5-C6-P7-C8 -128°; O3-C4-C10-C11 -19° | 4.28 |

C=CO[C@H](/C=C/P(C)C)[C@@H]1CO1:

| conformer | shape | relative energy (kJ/mol) |
| --- | --- | --- |
| 1 | C1-C2-O3-C4 6°; C2-O3-C4-C5 -82°; O3-C4-C5-C6 -4°; C5-C6-P7-C8 130°; O3-C4-C10-C11 -94° | 0.00 |
| 2 | C1-C2-O3-C4 0°; C2-O3-C4-C5 -74°; O3-C4-C5-C6 145°; C5-C6-P7-C8 -129°; O3-C4-C10-C11 -93° | 1.01 |
| 3 | C1-C2-O3-C4 9°; C2-O3-C4-C5 -83°; O3-C4-C5-C6 -6°; C5-C6-P7-C8 -131°; O3-C4-C10-C11 17° | 1.93 |

C=CO[C@H](/C=C\P(C)C)[C@H]1CO1:

| conformer | shape | relative energy (kJ/mol) |
| --- | --- | --- |
| 1 | C1-C2-O3-C4 -1°; C2-O3-C4-C5 -78°; O3-C4-C5-C6 142°; C5-C6-P7-C8 119°; O3-C4-C10-C11 -149° | 0.00 |
| 2 | C1-C2-O3-C4 -4°; C2-O3-C4-C5 -79°; O3-C4-C5-C6 134°; C5-C6-P7-C8 122°; O3-C4-C10-C11 -16° | 2.28 |
| 3 | C1-C2-O3-C4 -173°; C2-O3-C4-C5 -168°; O3-C4-C5-C6 142°; C5-C6-P7-C8 -138°; O3-C4-C10-C11 -150° | 4.76 |
| 4 | C1-C2-O3-C4 -7°; C2-O3-C4-C5 -158°; O3-C4-C5-C6 127°; C5-C6-P7-C8 -80°; O3-C4-C10-C11 -167° | 6.67 |

C=CO[C@H](/C=C\P(C)C)[C@@H]1CO1:

| conformer | shape | relative energy (kJ/mol) |
| --- | --- | --- |
| 1 | C1-C2-O3-C4 -2°; C2-O3-C4-C5 -77°; O3-C4-C5-C6 143°; C5-C6-P7-C8 -155°; O3-C4-C10-C11 -96° | 0.00 |
| 2 | C1-C2-O3-C4 173°; C2-O3-C4-C5 -71°; O3-C4-C5-C6 138°; C5-C6-P7-C8 -155°; O3-C4-C10-C11 -97° | 6.59 |
| 3 | C1-C2-O3-C4 -1°; C2-O3-C4-C5 -158°; O3-C4-C5-C6 136°; C5-C6-P7-C8 -132°; O3-C4-C10-C11 160° | 8.90 |
| 4 | C1-C2-O3-C4 -9°; C2-O3-C4-C5 -149°; O3-C4-C5-C6 149°; C5-C6-P7-C8 -138°; O3-C4-C10-C11 30° | 12.13 |
| 5 | C1-C2-O3-C4 5°; C2-O3-C4-C5 -76°; O3-C4-C5-C6 -45°; C5-C6-P7-C8 -159°; O3-C4-C10-C11 -92° | 13.87 |

C=CO[C@H](/C=C/P(C)C)CF:

| conformer | shape | relative energy (kJ/mol) |
| --- | --- | --- |
| 1 | C1-C2-O3-C4 8°; C2-O3-C4-C5 -82°; O3-C4-C5-C6 -10°; C5-C6-P7-C8 -129°; O3-C4-C10-F11 -69° | 0.00 |
| 2 | C1-C2-O3-C4 7°; C2-O3-C4-C5 -83°; O3-C4-C5-C6 -3°; C5-C6-P7-C8 130°; O3-C4-C10-F11 -178° | 2.46 |
| 3 | C1-C2-O3-C4 0°; C2-O3-C4-C5 -74°; O3-C4-C5-C6 143°; C5-C6-P7-C8 133°; O3-C4-C10-F11 -174° | 3.06 |
| 4 | C1-C2-O3-C4 0°; C2-O3-C4-C5 -76°; O3-C4-C5-C6 134°; C5-C6-P7-C8 120°; O3-C4-C10-F11 69° | 3.69 |
| 5 | C1-C2-O3-C4 -2°; C2-O3-C4-C5 -155°; O3-C4-C5-C6 5°; C5-C6-P7-C8 -130°; O3-C4-C10-F11 -173° | 5.42 |